Conformers (computed, gas phase, atoms numbered as in the SMILES, hydrogens last, machine-learned potential, ±0.4 kJ/mol)

CN(C)[C@@]12C[C@H]3C[C@@H](/C(=N/c4cn[nH]n4)B(O)O)C[C@]31CSCN2

conformer: shape | energy above the lowest (kJ/mol)
1: C1-N2-C4-C5 -167°; C7-C8-C9-N10 -1°; C9-N10-C11-C12 -148°; C8-C9-B16-O17 56°; C9-B16-O17-H39 -176° | 0.00
2: C1-N2-C4-C5 -168°; C7-C8-C9-N10 25°; C9-N10-C11-C12 155°; C8-C9-B16-O17 -62°; C9-B16-O17-H39 177° | 9.78
3: C1-N2-C4-C5 -170°; C7-C8-C9-N10 108°; C9-N10-C11-C12 49°; C8-C9-B16-O17 -106°; C9-B16-O17-H39 -180° | 12.33
4: C1-N2-C4-C5 -168°; C7-C8-C9-N10 -96°; C9-N10-C11-C12 -136°; C8-C9-B16-O17 135°; C9-B16-O17-H39 12°; hydrogen bond O17-H···N15 1.90 Å | 13.28
5: C1-N2-C4-C5 -164°; C7-C8-C9-N10 101°; C9-N10-C11-C12 -150°; C8-C9-B16-O17 -111°; C9-B16-O17-H39 178° | 24.66

CN(C)[C@@]12CC[C@@H](F)[C@@H]1CCC[C@@H](N)N2[Si](C)(C)C

1: C1-N2-C4-C5 50°; C12-C13-N14-H39 -63°; C13-N15-Si16-C17 -142° | 0.00
2: C1-N2-C4-C5 50°; C12-C13-N14-H39 66°; C13-N15-Si16-C17 -86° | 3.39
3: C1-N2-C4-C5 50°; C12-C13-N14-H39 -65°; C13-N15-Si16-C17 141° | 6.95
4: C1-N2-C4-C5 -63°; C12-C13-N14-H39 -176°; C13-N15-Si16-C17 4° | 15.08
5: C1-N2-C4-C5 -93°; C12-C13-N14-H39 -48°; C13-N15-Si16-C17 10° | 16.10

CN(C)[C@@]12CC[C@@H](F)[C@@H]1CCC[C@H](N)N2[Si](C)(C)C

1: C1-N2-C4-C5 56°; C12-C13-N14-H39 36°; C13-N15-Si16-C17 -148° | 0.00
2: C1-N2-C4-C5 63°; C12-C13-N14-H39 -65°; C13-N15-Si16-C17 139° | 1.96
3: C1-N2-C4-C5 -176°; C12-C13-N14-H39 166°; C13-N15-Si16-C17 -171° | 2.85
4: C1-N2-C4-C5 -174°; C12-C13-N14-H39 -180°; C13-N15-Si16-C17 -49° | 16.24

CN(C)[C@@]12CC[C@@H](F)[C@H]1CCC[C@@H](N)N2[Si](C)(C)C

1: C1-N2-C4-C5 -79°; C12-C13-N14-H39 64°; C13-N15-Si16-C17 -111° | 0.00
2: C1-N2-C4-C5 62°; C12-C13-N14-H39 -165°; C13-N15-Si16-C17 18°; hydrogen bond N14-H···N2 2.29 Å | 6.84
3: C1-N2-C4-C5 -61°; C12-C13-N14-H39 66°; C13-N15-Si16-C17 18° | 7.59
4: C1-N2-C4-C5 72°; C12-C13-N14-H39 -171°; C13-N15-Si16-C17 14° | 20.23

CN(C)[C@]12CC[C@H]1CC2

1: C1-N2-C4-C5 -72° | 0.00
2: C1-N2-C4-C5 57° | 6.23

CN(C)[C@@]12CC[C@@H]1SCCC[C@@H]2NCc1cncc(C(N)=O)c1

1: C1-N2-C4-C5 -156°; C11-C12-N13-C14 80°; C12-N13-C14-C15 177°; N13-C14-C15-C16 -141°; C18-C19-C20-N21 -163°; hydrogen bond N13-H···N2 2.16 Å | 0.00
2: C1-N2-C4-C5 53°; C11-C12-N13-C14 76°; C12-N13-C14-C15 58°; N13-C14-C15-C16 85°; C18-C19-C20-N21 -17° | 3.82
3: C1-N2-C4-C5 -149°; C11-C12-N13-C14 91°; C12-N13-C14-C15 74°; N13-C14-C15-C16 49°; C18-C19-C20-N21 17° | 8.96
4: C1-N2-C4-C5 -152°; C11-C12-N13-C14 131°; C12-N13-C14-C15 176°; N13-C14-C15-C16 -58°; C18-C19-C20-N21 -18° | 13.06
5: C1-N2-C4-C5 -40°; C11-C12-N13-C14 69°; C12-N13-C14-C15 -98°; N13-C14-C15-C16 152°; C18-C19-C20-N21 163°; hydrogen bond N13-H···N2 2.24 Å | 19.57